Conformers of CC(C)[C@H]1CCC[C@H](CO)N1, computed (isolated molecules, atoms numbered as in the SMILES, hydrogens last, from a machine-learned potential, ±0.4 kJ/mol)

{"conformer": "1", "shape": "C1-C2-C4-C5 -57°; C7-C8-C9-O10 180°; C8-C9-O10-H29 176°; C2 on C4 equatorial; C9 on C8 axial", "relative_energy_kj_per_mol": 0.0}
{"conformer": "2", "shape": "C1-C2-C4-C5 -74°; C7-C8-C9-O10 -180°; C8-C9-O10-H29 42°; hydrogen bond O10-H···N11 2.20 Å", "relative_energy_kj_per_mol": 4.1}
{"conformer": "3", "shape": "C1-C2-C4-C5 180°; C7-C8-C9-O10 -65°; C8-C9-O10-H29 -43°; hydrogen bond O10-H···N11 2.19 Å", "relative_energy_kj_per_mol": 10.6}
{"conformer": "4", "shape": "C1-C2-C4-C5 -59°; C7-C8-C9-O10 -64°; C8-C9-O10-H29 -42°; hydrogen bond O10-H···N11 2.20 Å", "relative_energy_kj_per_mol": 11.9}
{"conformer": "5", "shape": "C1-C2-C4-C5 57°; C7-C8-C9-O10 -172°; C8-C9-O10-H29 58°", "relative_energy_kj_per_mol": 15.2}